**Bond lengths and angles of CN(CCF)C(=O)CP(C)C (calculated, isolated molecules, atoms numbered as in the SMILES, hydrogens last)**

| bond | length (Å) |
| --- | --- |
| C1-N2 | 1.454 |
| N2-C3 | 1.452 |
| C3-C4 | 1.508 |
| C4-F5 | 1.393 |
| N2-C6 | 1.361 |
| C6=O7 | 1.226 |
| C6-C8 | 1.509 |
| C8-P9 | 1.858 |
| P9-C10 | 1.836 |
| P9-C11 | 1.833 |
| C1-H12 | 1.091 |
| C1-H13 | 1.087 |
| C1-H14 | 1.087 |
| C3-H15 | 1.088 |
| C3-H16 | 1.089 |
| C4-H17 | 1.090 |
| C4-H18 | 1.088 |
| C8-H19 | 1.089 |
| C8-H20 | 1.090 |
| C10-H21 | 1.091 |
| C10-H22 | 1.090 |
| C10-H23 | 1.089 |
| C11-H24 | 1.090 |
| C11-H25 | 1.089 |
| C11-H26 | 1.091 |

| angle | value (degrees) |
| --- | --- |
| C1-N2-C3 | 118.7 |
| C1-N2-C6 | 123.4 |
| C3-N2-C6 | 116.9 |
| N2-C3-C4 | 112.7 |
| C3-C4-F5 | 109.4 |
| N2-C6-O7 | 121.5 |
| N2-C6-C8 | 117.8 |
| O7-C6-C8 | 120.7 |
| C6-C8-P9 | 111.0 |
| C8-P9-C10 | 98.1 |
| C8-P9-C11 | 99.0 |
| C10-P9-C11 | 99.5 |